**Geometry of C[C@H](c1c(NCc2cc[nH]n2)ccc2noc(/C=N/O)c12)C(F)F, C15H15F2N5O2, calculated (gas phase, Å, at the energy minimum)**

Rotational constants (GHz): 0.328, 0.172, 0.136

39
C[C@H](c1c(NCc2cc[nH]n2)ccc2noc(/C=N/O)c12)C(F)F C15H15F2N5O2
H -0.402 -2.029 0.594
C -1.127 -0.238 0.002
O 3.473 0.845 -4.377
C 0.490 -2.392 -1.684
H -0.506 -2.423 -2.125
C -1.198 2.221 -1.306
C -1.766 0.024 4.117
H 1.950 2.590 -4.086
C -1.164 -0.634 3.024
H 1.311 0.739 4.185
N -1.217 -1.447 0.678
H -1.716 -2.568 2.314
F 1.371 -2.909 -2.585
C 2.036 -1.026 -0.213
H -2.874 -1.318 1.958
C 0.550 1.918 -2.596
H -0.704 1.323 5.605
N -1.084 3.341 -1.998
H 2.503 -0.043 -0.163
H 2.802 -1.759 -0.463
C -0.195 1.253 -1.630
C 1.710 1.748 -3.443
C 0.947 -0.995 -1.289
H 3.923 -0.002 -4.328
H -2.803 0.020 4.404
C -2.186 1.956 -0.323
N 2.433 0.693 -3.461
H -2.940 2.692 -0.090
F 0.503 -3.271 -0.631
N 0.379 0.405 4.027
H 1.636 -1.252 0.774
C -2.130 0.755 0.302
O 0.006 3.147 -2.800
N 0.143 -0.397 2.975
H -2.866 0.528 1.058
C -0.733 0.686 4.739
C -1.805 -1.528 2.001
H 1.414 -0.639 -2.203
C -0.161 -0.016 -0.965